Calculated enthalpies of homolysis (isolated molecules, 298.15 K, ±0.5 kcal/mol):

**O=CC1CCCC(C(F)(F)F)C1**

bond	radicals formed	enthalpy of homolysis (kcal/mol)
C-C	formyl radical, [CH]=O + FC(F)(F)C1C[CH]CCC1	82.4
C-H	O=C[C]1CCCC(C(F)(F)F)C1 + hydrogen atom, [H]	87.2
C-H	O=[C]C1CCCC(C(F)(F)F)C1 + hydrogen atom, [H]	89.4
C-H	O=CC1[CH]CCC(C(F)(F)F)C1 + hydrogen atom, [H]	99.1
C-H	O=CC1C[CH]CC(C(F)(F)F)C1 + hydrogen atom, [H]	99.4
C-H	O=CC1CCC[C](C(F)(F)F)C1 + hydrogen atom, [H]	99.6
C-H	O=CC1CC[CH]C(C(F)(F)F)C1 + hydrogen atom, [H]	100.1
C-C	O=CC1C[CH]CCC1 + F[C](F)F	100.4
C-H	O=CC1[CH]C(C(F)(F)F)CCC1 + hydrogen atom, [H]	100.7
C-F	O=CC1CCCC([C](F)F)C1 + fluorine atom, [F]	127.8

**O=CC1CCCC(C=O)C1**

bond	radicals formed	enthalpy of homolysis (kcal/mol)
C-C	formyl radical, [CH]=O + O=CC1C[CH]CCC1	82.6
C-H	O=C[C]1CCCC(C=O)C1 + hydrogen atom, [H]	87.0
C-H	O=[C]C1CCCC(C=O)C1 + hydrogen atom, [H]	89.3
C-H	O=CC1C[CH]CC(C=O)C1 + hydrogen atom, [H]	99.0
C-H	O=CC1[CH]CCC(C=O)C1 + hydrogen atom, [H]	99.1
C-H	O=CC1[CH]C(C=O)CCC1 + hydrogen atom, [H]	99.6

**O=CC1CCCC(Cc2ccccc2)C1**

bond	radicals formed	enthalpy of homolysis (kcal/mol)
C-C	O=CC1C[CH]CCC1 + benzyl radical, [CH2]c1ccccc1	77.6
C-C	formyl radical, [CH]=O + [CH]1CCCC(Cc2ccccc2)C1	83.0
C-H	O=C[C]1CCCC(Cc2ccccc2)C1 + hydrogen atom, [H]	86.6
C-H	O=CC1CCCC([CH]c2ccccc2)C1 + hydrogen atom, [H]	89.3
C-H	O=[C]C1CCCC(Cc2ccccc2)C1 + hydrogen atom, [H]	89.3
C-H	O=CC1CCC[C](Cc2ccccc2)C1 + hydrogen atom, [H]	97.5
C-H	O=CC1C[CH]CC(Cc2ccccc2)C1 + hydrogen atom, [H]	98.9
C-H	O=CC1CC[CH]C(Cc2ccccc2)C1 + hydrogen atom, [H]	99.5
C-H	O=CC1[CH]CCC(Cc2ccccc2)C1 + hydrogen atom, [H]	99.5
C-H	O=CC1[CH]C(Cc2ccccc2)CCC1 + hydrogen atom, [H]	99.7
C-C	[CH2]C1CCCC(C=O)C1 + phenyl radical, [c]1ccccc1	103.9
C-H	O=CC1CCCC(Cc2c[c]ccc2)C1 + hydrogen atom, [H]	112.5
C-H	O=CC1CCCC(Cc2[c]cccc2)C1 + hydrogen atom, [H]	112.5
C-H	O=CC1CCCC(Cc2cc[c]cc2)C1 + hydrogen atom, [H]	112.9

**O=CC1CCCC(F)C1**

bond	radicals formed	enthalpy of homolysis (kcal/mol)
C-C	formyl radical, [CH]=O + FC1C[CH]CCC1	82.7
C-H	O=C[C]1CCCC(F)C1 + hydrogen atom, [H]	87.6
C-H	O=[C]C1CCCC(F)C1 + hydrogen atom, [H]	89.5
C-H	O=CC1CCC[C](F)C1 + hydrogen atom, [H]	98.8
C-H	O=CC1[CH]CCC(F)C1 + hydrogen atom, [H]	99.5
C-H	O=CC1C[CH]CC(F)C1 + hydrogen atom, [H]	99.7
C-H	O=CC1CC[CH]C(F)C1 + hydrogen atom, [H]	100.5
C-H	O=CC1[CH]C(F)CCC1 + hydrogen atom, [H]	101.0
C-F	O=CC1C[CH]CCC1 + fluorine atom, [F]	115.5